# Proton affinities, calculated (gas phase, 298.15 K, ±2 kJ/mol)

## CC(=O)OC1CCOC1

ion formed: atom, proton affinity (kJ/mol)
- CC(=[OH+])OC1CCOC1: O, 875
- CC(=O)[OH+]C1CCOC1: O, 759

## CC(C)(C)C1CCOC1

- CC(C)(C)C1CC[OH+]C1: O, 839

## CC(C)C1CC(F)CO1

- CC(C)C1CC(F)C[OH+]1: O, 826